## Computed heats of reaction (isolated molecules, 298.15 K, ±3 kJ/mol)

reaction                                                                                                               heat of reaction (kJ/mol)  ΔG (kJ/mol)  log10 K
O=C(Nc1nnno1)C1CCCS1 + OO (hydrogen peroxide) → O=C(Nc1nnno1)C1CCCS1=O + O (water)                                     -214                       -209         36.6
O=C(Nc1nnno1)C1CCCS1 + C (methane) → CC1CCCS1 + O=CNc1nnno1                                                            35                         24           -4.2
O=C(Nc1nnno1)C1CCCS1 + ClCl (chlorine) → O=C(Nc1nnno1)C1(Cl)CCCS1 + Cl (hydrogen chloride)                             -111                       -108         18.9
O=C(Nc1nnno1)C1CCCS1 + O (water) → Nc1nnno1 + O=C(O)C1CCCS1                                                            -12                        -18          3.2
O=C(Nc1nnno1)C1CCCS1 + ClCl (chlorine) → O=C(Nc1nnno1)C1CCC(Cl)S1 + Cl (hydrogen chloride)                             -121                       -117         20.4
O=C(Nc1nnno1)c1[nH]cc2cnccc12 + O (water) → Nc1nnno1 + O=C(O)c1[nH]cc2cnccc12                                          -19                        -28          4.9
O=C(Nc1nnno1)c1[nH]cc2cnccc12 + O[N+](=O)[O-] (nitric acid) → O=C(Nc1nnno1)c1[nH]cc2cnc([N+](=O)[O-])cc12 + O (water)  -120                       -113         19.9
O=C(Nc1nnno1)c1[nH]cc2cnccc12 + O[N+](=O)[O-] (nitric acid) → O=C(Nc1nnno1)c1[nH]cc2c([N+](=O)[O-])nccc12 + O (water)  -124                       -118         20.6
O=C(Nc1nnno1)c1[nH]cc2cnccc12 + ClCl (chlorine) → O=C(Nc1nnno1)c1[nH]cc2cncc(Cl)c12 + Cl (hydrogen chloride)           -116                       -115         20.1
O=C(Nc1nnno1)c1[nH]cc2cnccc12 + ClCl (chlorine) → O=C(Nc1nnno1)c1[nH]cc2cnc(Cl)cc12 + Cl (hydrogen chloride)           -126                       -123         21.6
O=C(Nc1nnon1)Nc1nnsn1 + O (water) → Nc1nnsn1 + O=C(O)Nc1nnon1                                                          0                          -8           1.4
O=C(Nc1nnon1)Nc1nnsn1 + O (water) → Nc1nnon1 + O=C(O)Nc1nnsn1                                                          -4                         -10          1.7